**Geometry of C=Cc1cc(NC(=O)Nc2cnncc2COC#N)nnc1C, C14H13N7O2 (computed, isolated molecules, Å, at the energy minimum)**

36
C=Cc1cc(NC(=O)Nc2cnncc2COC#N)nnc1C
C -0.07 4.46 -0.89
H 1.18 -4.36 -1.73
C 0.68 -1.61 -1.84
C 0.93 -4.38 -0.68
C 0.21 2.07 -1.54
C -1.72 3.51 1.38
N 0.02 -2.09 -0.74
H -2.35 4.25 0.89
H -2.31 2.94 2.09
N 1.96 -0.17 1.17
N 1.22 -5.50 -0.04
C -0.47 -2.27 2.13
C 0.35 -3.26 -0.07
N 0.96 -5.62 1.26
H -0.52 -1.38 -0.25
O 0.59 -1.46 2.74
C 0.11 5.03 -2.09
C 1.31 -0.79 1.90
H 0.30 6.09 -2.17
C -1.11 2.56 0.38
C -0.32 3.03 -0.70
N 0.44 -0.26 -2.10
H -1.00 -2.66 3.00
H 0.23 -4.74 2.95
H -0.04 5.07 -0.00
H -0.94 4.04 1.93
O 1.42 -2.24 -2.57
C 0.41 -4.59 1.89
N -1.37 1.28 0.57
N -0.87 0.37 -0.27
H 1.00 0.06 -2.87
H 0.04 4.46 -3.00
H 0.87 2.34 -2.35
C 0.08 -3.37 1.29
C -0.09 0.73 -1.27
H -1.14 -1.59 1.60

Rotational constants (GHz): 0.580, 0.157, 0.134